Conformers (calculated, gas phase, atoms numbered as in the SMILES, hydrogens last, from a machine-learned potential, ±0.4 kJ/mol)

**C#Cc1cc(NC(C)=O)c(C)cc1CC**

conformer	shape	relative energy (kJ/mol)
1	C4-C5-N6-C7 -1°; C5-N6-C7-C8 177°; C12-C13-C14-C15 97°	0.00
2	C4-C5-N6-C7 5°; C5-N6-C7-C8 176°; C12-C13-C14-C15 -96°	0.30
3	C4-C5-N6-C7 3°; C5-N6-C7-C8 178°; C12-C13-C14-C15 0°	3.76
4	C4-C5-N6-C7 52°; C5-N6-C7-C8 -2°; C12-C13-C14-C15 96°	6.75
5	C4-C5-N6-C7 -51°; C5-N6-C7-C8 0°; C12-C13-C14-C15 96°	6.75

**C#Cc1cc(NC)nc(Cl)n1**

conformer	shape	relative energy (kJ/mol)
1	C4-C5-N6-C7 2°	0.00
2	C4-C5-N6-C7 176°	0.38

17
C#Cc1cc(NC)nc(Cl)n1 conformer 1, 0.00 kJ/mol
C -2.7994 2.6949 -0.5044
C -2.1334 1.6959 -0.6115
C -1.3193 0.5190 -0.7098
C -0.1881 0.3944 0.0761
C 0.5534 -0.7885 -0.0773
N 1.6770 -1.0372 0.6216
C 2.2086 -0.1507 1.6273
N 0.1716 -1.7410 -0.9438
C -0.9278 -1.4847 -1.6276
Cl -1.4060 -2.7185 -2.7393
N -1.7156 -0.4253 -1.5860
H -3.3969 3.5687 -0.4217
H 0.0947 1.1741 0.7640
H 2.1049 -1.9287 0.4500
H 2.4776 0.8164 1.2010
H 1.4948 0.0107 2.4365
H 3.1039 -0.5996 2.0447

17
C#Cc1cc(NC)nc(Cl)n1 conformer 2, 0.38 kJ/mol
C 4.2056 -0.8246 0.1122
C 3.0038 -0.8224 0.0175
C 1.5738 -0.7878 -0.0840
C 0.8833 0.3640 0.2174
C -0.5188 0.3157 0.0840
N -1.2906 1.3861 0.3598
C -2.7225 1.3829 0.1416
N -1.1398 -0.7995 -0.3143
C -0.3477 -1.8353 -0.5619
Cl -1.1680 -3.2720 -1.0630
N 0.9609 -1.9280 -0.4842
H 5.2639 -0.8432 0.1933
H 1.3981 1.2571 0.5374
H -0.8297 2.2498 0.5715
H -3.1181 2.3380 0.4736
H -3.1903 0.5829 0.7095
H -2.9636 1.2362 -0.9104